Calculated bonds broken and formed (isolated molecules, 298.15 K, bond dissociation enthalpies in kJ/mol, ±2 kJ/mol):

CC(=O)c1cc(C=O)on1 + O -> O=CO + CC(=O)c1ccon1: ΔH -33.2 kJ/mol
  broken: C-C in CC(=O)c1cc(C=O)on1 426.8, O-H in O 496.4
  formed: C-O in O=CO 456.8, C-H in CC(=O)c1ccon1 499.6